# Proton affinities (calculated, isolated molecules, 298.15 K, ±0.5 kcal/mol)

## N#CCOC(F)(F)F

ion formed: atom | proton affinity (kcal/mol)
- [NH+]#CCOC(F)(F)F: N | 176.9
- N#CC[OH+]C(F)(F)F: O | 148.2

## CCCN=CCC(N)=O

- CCC[NH+]=CCC(N)=O: N | 232.2

## O=C(C=CCCO)Cc1ccccc1

- OCCC=CC(=[OH+])Cc1ccccc1: O | 213.8

## O=C(c1nnn[nH]1)N(C#CCCOC(F)(F)F)c1nnon1

- O=C(c1[nH]nn[nH+]1)N(C#CCCOC(F)(F)F)c1nnon1: N | 207.4
- O=C(c1n[nH+]n[nH]1)N(C#CCCOC(F)(F)F)c1nnon1: N | 202.2
- [OH+]=C(c1nnn[nH]1)N(C#CCCOC(F)(F)F)c1nnon1: O | 192.9
- O=C(c1nn[nH+][nH]1)N(C#CCCOC(F)(F)F)c1nnon1: N | 191.1
- O=C(c1nnn[nH]1)N(C#CCCOC(F)(F)F)c1n[nH+]on1: N | 171.9

## CO[SiH2]C1CCC1

- C[OH+][SiH2]C1CCC1: O | 195.0

## CC#CC(CC(F)F)C(=O)O

- CC#CC(CC(F)F)C(O)=[OH+]: O | 197.9
- CC#CC(CC(F)F)C(=O)[OH2+]: O | 177.3

## CS(=O)(=O)COCF

- CS(=O)(=[OH+])COCF: O | 191.5